Reaction enthalpies from bond strengths, computed (isolated molecules, 298.15 K, bond dissociation enthalpies in kcal/mol, ±0.5 kcal/mol)

NC1CCC(=O)C(N)C1 + CCl (chloromethane) → CN (methylamine) + NC1CC(Cl)CCC1=O; broken N-C in NC1CCC(=O)C(N)C1 86.7, C-Cl in CCl (chloromethane) 83.6; formed N-C in CN (methylamine) 84.2, C-Cl in NC1CC(Cl)CCC1=O 85.4; ΔH 170.3 - 169.6 = 0.7 kcal/mol

C=Cc1nccc(C2CC2)n1 + Cl (hydrogen chloride) → C=Cc1ncc(Cl)c(C2CC2)n1 + [H][H] (hydrogen); broken C-H in C=Cc1nccc(C2CC2)n1 114.5, Cl-H in Cl (hydrogen chloride) 103.0; formed C-Cl in C=Cc1ncc(Cl)c(C2CC2)n1 97.0, H-H in [H][H] (hydrogen) 104.1; ΔH 217.5 - 201.1 = 16.4 kcal/mol

CC(C)(C)C(=O)C(=O)CO + Cl (hydrogen chloride) → O=C(Cl)CO + CC(C)(C)C=O; broken C-C in CC(C)(C)C(=O)C(=O)CO 73.1, Cl-H in Cl (hydrogen chloride) 103.0; formed C-Cl in O=C(Cl)CO 84.8, C-H in CC(C)(C)C=O 89.1; ΔH 176.1 - 173.9 = 2.2 kcal/mol